Conformers of CONc1ccc(N(C)B(O)O)nc1, computed (isolated molecules, atoms numbered as in the SMILES, hydrogens last, machine-learned potential, ±0.1 kcal/mol)

conformer	shape	relative energy (kcal/mol)
1	C1-O2-N3-C4 126°; O2-N3-C4-C5 -35°; C6-C7-N8-C9 -1°; C7-N8-B10-O11 0°; N8-B10-O11-H24 0°; hydrogen bond O11-H···N13 1.80 Å	0.00
2	C1-O2-N3-C4 -118°; O2-N3-C4-C5 -158°; C6-C7-N8-C9 0°; C7-N8-B10-O11 -180°; N8-B10-O11-H24 180°; hydrogen bond O12-H···N13 1.79 Å	0.05
3	C1-O2-N3-C4 115°; O2-N3-C4-C5 162°; C6-C7-N8-C9 -152°; C7-N8-B10-O11 -177°; N8-B10-O11-H24 -177°	7.54
4	C1-O2-N3-C4 -125°; O2-N3-C4-C5 40°; C6-C7-N8-C9 -165°; C7-N8-B10-O11 177°; N8-B10-O11-H24 179°	9.91
5	C1-O2-N3-C4 112°; O2-N3-C4-C5 165°; C6-C7-N8-C9 163°; C7-N8-B10-O11 3°; N8-B10-O11-H24 -176°	10.05